Conformers, calculated (isolated molecules, atoms numbered as in the SMILES, hydrogens last, ±0.4 kJ/mol)

**CC[C@]12OC[C@](O)(C(=O)O)[C@@H]1[C@H](Cn1cncn1)[C@H]2C=O**

conformer	shape	relative energy (kJ/mol)
1	C1-C2-C3-O4 -65°; C5-C6-O7-H29 86°; C5-C6-C8-O9 -57°; C6-C8-O10-H30 1°; C11-C12-C13-N14 83°; hydrogen bond O10-H···O7 1.86 Å	0.0
2	C1-C2-C3-O4 -66°; C5-C6-O7-H29 172°; C5-C6-C8-O9 -150°; C6-C8-O10-H30 174°; C11-C12-C13-N14 -164°	0.0
3	C1-C2-C3-O4 -66°; C5-C6-O7-H29 -68°; C5-C6-C8-O9 20°; C6-C8-O10-H30 -2°; C11-C12-C13-N14 88°; hydrogen bond O10-H···N18 1.79 Å	1.4
4	C1-C2-C3-O4 -67°; C5-C6-O7-H29 -80°; C5-C6-C8-O9 -103°; C6-C8-O10-H30 177°; C11-C12-C13-N14 75°	3.6

**CC[C@]12OC[C@](O)(C(=O)O)[C@@H]1[C@@H](Cn1cncn1)[C@H]2C=O**

conformer	shape	relative energy (kJ/mol)
1	C1-C2-C3-O4 -68°; C5-C6-O7-H29 152°; C5-C6-C8-O9 -79°; C6-C8-O10-H30 6°; C11-C12-C13-N14 -69°; hydrogen bond O7-H···N18 1.98 Å; hydrogen bond O10-H···O7 1.92 Å	0.0
2	C1-C2-C3-O4 -68°; C5-C6-O7-H29 150°; C5-C6-C8-O9 -136°; C6-C8-O10-H30 175°; C11-C12-C13-N14 -72°; hydrogen bond O7-H···N18 2.00 Å	3.7
3	C1-C2-C3-O4 -68°; C5-C6-O7-H29 134°; C5-C6-C8-O9 -136°; C6-C8-O10-H30 174°; C11-C12-C13-N14 23°; hydrogen bond O7-H···N18 2.05 Å	11.8
4	C1-C2-C3-O4 169°; C5-C6-O7-H29 148°; C5-C6-C8-O9 13°; C6-C8-O10-H30 -175°; C11-C12-C13-N14 -73°; hydrogen bond O7-H···N18 2.00 Å	14.2

**CC[C@]12OC[C@@](O)(C(=O)O)[C@H]1[C@H](Cn1cncn1)[C@H]2C=O**

conformer	shape	relative energy (kJ/mol)
1	C1-C2-C3-O4 59°; C5-C6-O7-H29 135°; C5-C6-C8-O9 -131°; C6-C8-O10-H30 174°; C11-C12-C13-N14 71°; hydrogen bond O7-H···O9 2.00 Å	0.0
2	C1-C2-C3-O4 60°; C5-C6-O7-H29 172°; C5-C6-C8-O9 26°; C6-C8-O10-H30 -168°; C11-C12-C13-N14 60°	2.6
3	C1-C2-C3-O4 -63°; C5-C6-O7-H29 143°; C5-C6-C8-O9 -137°; C6-C8-O10-H30 179°; C11-C12-C13-N14 -44°; hydrogen bond O7-H···O9 2.06 Å	5.4
4	C1-C2-C3-O4 180°; C5-C6-O7-H29 -33°; C5-C6-C8-O9 62°; C6-C8-O10-H30 0°; C11-C12-C13-N14 -52°; hydrogen bond O10-H···O7 1.88 Å	6.3
5	C1-C2-C3-O4 -63°; C5-C6-O7-H29 140°; C5-C6-C8-O9 -137°; C6-C8-O10-H30 171°; C11-C12-C13-N14 81°; hydrogen bond O7-H···O9 2.03 Å	13.0

**CC[C@]12OC[C@@](O)(C(=O)O)[C@H]1[C@@H](Cn1cncn1)[C@@H]2C=O**

conformer	shape	relative energy (kJ/mol)
1	C1-C2-C3-O4 60°; C5-C6-O7-H29 157°; C5-C6-C8-O9 -154°; C6-C8-O10-H30 157°; C11-C12-C13-N14 -62°; hydrogen bond O7-H···O9 2.13 Å; hydrogen bond O10-H···N18 2.10 Å	0.0
2	C1-C2-C3-O4 58°; C5-C6-O7-H29 -176°; C5-C6-C8-O9 55°; C6-C8-O10-H30 178°; C11-C12-C13-N14 -61°; hydrogen bond O7-H···N18 2.19 Å	5.6
3	C1-C2-C3-O4 171°; C5-C6-O7-H29 157°; C5-C6-C8-O9 -154°; C6-C8-O10-H30 157°; C11-C12-C13-N14 -62°; hydrogen bond O7-H···O9 2.14 Å; hydrogen bond O10-H···N18 2.11 Å	5.7
4	C1-C2-C3-O4 59°; C5-C6-O7-H29 -179°; C5-C6-C8-O9 7°; C6-C8-O10-H30 176°; C11-C12-C13-N14 176°	7.7
5	C1-C2-C3-O4 171°; C5-C6-O7-H29 -179°; C5-C6-C8-O9 -144°; C6-C8-O10-H30 -3°; C11-C12-C13-N14 -66°; hydrogen bond O7-H···N18 2.18 Å; hydrogen bond O10-H···O4 1.82 Å	13.6

**CC[C@]12OCC[C@H]1[C@@H]([N+](=O)[O-])C[C@H](C[C@H]1CCCN1)[C@@H]2SC**

conformer	shape	relative energy (kJ/mol)
1	C1-C2-C3-O4 48°; C7-C8-N9-O10 -81°; C12-C13-C14-C15 62°; C13-C14-C15-C16 64°; C13-C20-S21-C22 104°	0.0
2	C1-C2-C3-O4 47°; C7-C8-N9-O10 100°; C12-C13-C14-C15 59°; C13-C14-C15-C16 157°; C13-C20-S21-C22 156°; C2 on C3 axial; O4 on C3 equatorial; C6 on C7 axial; N9 on C8 equatorial; C14 on C13 axial; S21 on C20 equatorial	1.9
3	C1-C2-C3-O4 59°; C7-C8-N9-O10 94°; C12-C13-C14-C15 84°; C13-C14-C15-C16 171°; C13-C20-S21-C22 148°; C2 on C3 axial; O4 on C3 equatorial; C6 on C7 axial; N9 on C8 equatorial; C14 on C13 axial; S21 on C20 equatorial	1.9
4	C1-C2-C3-O4 45°; C7-C8-N9-O10 104°; C12-C13-C14-C15 171°; C13-C14-C15-C16 -171°; C13-C20-S21-C22 140°; C2 on C3 axial; O4 on C3 equatorial; C6 on C7 axial; N9 on C8 equatorial; C14 on C13 axial; S21 on C20 equatorial	2.9
5	C1-C2-C3-O4 -64°; C7-C8-N9-O10 -94°; C12-C13-C14-C15 77°; C13-C14-C15-C16 170°; C13-C20-S21-C22 96°	11.8

**CC[C@]12OCC[C@H]1[C@@H]([N+](=O)[O-])C[C@@H](C[C@H]1CCCN1)[C@@H]2SC**

conformer	shape	relative energy (kJ/mol)
1	C1-C2-C3-O4 65°; C7-C8-N9-O10 -78°; C12-C13-C14-C15 -53°; C13-C14-C15-C16 -172°; C13-C20-S21-C22 163°; C2 on C3 axial; O4 on C3 equatorial; C6 on C7 axial; N9 on C8 equatorial; C14 on C13 equatorial; S21 on C20 equatorial	0.0
2	C1-C2-C3-O4 64°; C7-C8-N9-O10 99°; C12-C13-C14-C15 -57°; C13-C14-C15-C16 -172°; C13-C20-S21-C22 152°; C2 on C3 axial; O4 on C3 equatorial; C6 on C7 axial; N9 on C8 equatorial; C14 on C13 equatorial; S21 on C20 equatorial	2.4
3	C1-C2-C3-O4 66°; C7-C8-N9-O10 -78°; C12-C13-C14-C15 -99°; C13-C14-C15-C16 -65°; C13-C20-S21-C22 151°; C2 on C3 axial; O4 on C3 equatorial; C6 on C7 axial; N9 on C8 equatorial; C14 on C13 equatorial; S21 on C20 equatorial	3.6
4	C1-C2-C3-O4 -22°; C7-C8-N9-O10 101°; C12-C13-C14-C15 -54°; C13-C14-C15-C16 -173°; C13-C20-S21-C22 161°; C2 on C3 axial; O4 on C3 equatorial; C6 on C7 axial; N9 on C8 equatorial; C14 on C13 equatorial; S21 on C20 equatorial	8.4
5	C1-C2-C3-O4 -60°; C7-C8-N9-O10 113°; C12-C13-C14-C15 66°; C13-C14-C15-C16 169°; C13-C20-S21-C22 66°	12.4